Calculated conformers of CO/C(CC(C)(C)C)=N\CCl (gas phase, atoms numbered as in the SMILES, hydrogens last, ±0.004 eV)

conformer: shape | ΔE (eV)
1: C1-O2-C3-C4 -21°; O2-C3-C4-C5 -93°; C3-C4-C5-C6 178°; C3-N9-C10-Cl11 81° | 0.000
2: C1-O2-C3-C4 24°; O2-C3-C4-C5 91°; C3-C4-C5-C6 63°; C3-N9-C10-Cl11 76° | 0.020
3: C1-O2-C3-C4 1°; O2-C3-C4-C5 -178°; C3-C4-C5-C6 179°; C3-N9-C10-Cl11 -179° | 0.031
4: C1-O2-C3-C4 -17°; O2-C3-C4-C5 -96°; C3-C4-C5-C6 175°; C3-N9-C10-Cl11 -179° | 0.041
5: C1-O2-C3-C4 22°; O2-C3-C4-C5 92°; C3-C4-C5-C6 62°; C3-N9-C10-Cl11 172° | 0.041